Bond dissociation enthalpies, computed (gas phase, 298.15 K, machine-learned potential, ±2 kJ/mol)

NCC1CCCC(S)N1

bond,radicals formed,bond dissociation enthalpy (kJ/mol)
C-H,NCC1[CH]CCC(S)N1 + hydrogen atom ([H]),421.7
C-H,NCC1CC[CH]C(S)N1 + hydrogen atom ([H]),417.3
N-H,[NH]CC1CCCC(S)N1 + hydrogen atom ([H]),417.0
C-H,NCC1C[CH]CC(S)N1 + hydrogen atom ([H]),414.1
N-H,NCC1CCCC(S)[N]1 + hydrogen atom ([H]),406.5
C-H,N[CH]C1CCCC(S)N1 + hydrogen atom ([H]),385.8
C-H,NC[C]1CCCC(S)N1 + hydrogen atom ([H]),379.6
C-H,NCC1CCC[C](S)N1 + hydrogen atom ([H]),368.7
C-N,amino radical ([NH2]) + [CH2]C1CCCC(S)N1,365.8
S-H,NCC1CCCC([S])N1 + hydrogen atom ([H]),363.6
C-C,[CH2]N + SC1CCC[CH]N1,325.3
C-S,NCC1CCC[CH]N1 + sulfanyl radical ([SH]),288.7

C=CCCC(=O)C=C

bond,radicals formed,bond dissociation enthalpy (kJ/mol)
C-H,[CH]=CCCC(=O)C=C + hydrogen atom ([H]),465.5
C-H,[CH]=CC(=O)CCC=C + hydrogen atom ([H]),463.5
C-H,C=[C]C(=O)CCC=C + hydrogen atom ([H]),453.8
C-H,C=[C]CCC(=O)C=C + hydrogen atom ([H]),451.1
C-C,vinyl radical ([CH]=C) + [CH2]CC(=O)C=C,419.9
C-C,C=CCC[C]=O + vinyl radical ([CH]=C),398.1
C-H,C=CC[CH]C(=O)C=C + hydrogen atom ([H]),382.8
C-H,C=C[CH]CC(=O)C=C + hydrogen atom ([H]),357.6
C-C,[CH2]CC=C + C=C[C]=O,351.5
C-C,allyl radical ([CH2]C=C) + [CH2]C(=O)C=C,291.7

CC(=O)CCCN(C)C

bond,radicals formed,bond dissociation enthalpy (kJ/mol)
C-H,CC(=O)C[CH]CN(C)C + hydrogen atom ([H]),416.6
C-H,[CH2]C(=O)CCCN(C)C + hydrogen atom ([H]),404.2
C-H,CC(=O)[CH]CCN(C)C + hydrogen atom ([H]),390.4
C-H,CC(=O)CC[CH]N(C)C + hydrogen atom ([H]),389.7
C-H,[CH2]N(C)CCCC(C)=O + hydrogen atom ([H]),389.6
C-C,methyl radical ([CH3]) + CN(C)CCC[C]=O,357.5
C-C,[CH2]C(C)=O + [CH2]CN(C)C,357.4
C-C,acetyl radical (C[C]=O) + [CH2]CCN(C)C,357.2
C-C,[CH2]CC(C)=O + [CH2]N(C)C,345.7
C-N,[CH2]CCC(C)=O + C[N]C,338.8
C-N,C[N]CCCC(C)=O + methyl radical ([CH3]),328.2

CC(C=O)S(C)(=O)=O

bond,radicals formed,bond dissociation enthalpy (kJ/mol)
C-H,[CH2]S(=O)(=O)C(C)C=O + hydrogen atom ([H]),437.3
C-H,[CH2]C(C=O)S(C)(=O)=O + hydrogen atom ([H]),422.1
C-H,C[C](C=O)S(C)(=O)=O + hydrogen atom ([H]),385.3
C-H,CC([C]=O)S(C)(=O)=O + hydrogen atom ([H]),381.9
C-C,methyl radical ([CH3]) + CS(=O)(=O)[CH]C=O,367.7
C-C,C[CH]S(C)(=O)=O + formyl radical ([CH]=O),340.9
C-S,CC(C=O)[S](=O)=O + methyl radical ([CH3]),303.1
C-S,C[CH]C=O + C[S](=O)=O,249.4

O=C(O)C(=O)C(F)(F)F

bond,radicals formed,bond dissociation enthalpy (kJ/mol)
O-H,[O]C(=O)C(=O)C(F)(F)F + hydrogen atom ([H]),473.7
C-F,O=C(O)C(=O)[C](F)F + fluorine atom ([F]),468.9
C-O,O=[C]C(=O)C(F)(F)F + hydroxyl radical ([OH]),427.2
C-C,O=[C]C(=O)O + F[C](F)F,339.1
C-C,O=[C]O + O=[C]C(F)(F)F,326.3